Vibrations (calculated, isolated molecules, harmonic):

O=C1NC[C@@H]1B(O)O, C3H6BNO3

Vibrational wavenumbers, cm⁻¹: 66, 114, 144, 206, 351, 394, 450, 530, 558, 630, 664, 720, 768, 804, 938, 973, 1004, 1035, 1063, 1113, 1160, 1161, 1205, 1234, 1303, 1392, 1400, 1452, 1537, 1824, 3077, 3083, 3135, 3621, 3741, 3849
Zero-point energy: 279 kJ/mol
Entropy at 298.15 K (vibrations below 60 cm^-1 counted as 60): 363.9 J/(mol K)
Rotational constants (GHz): 3.300, 1.776, 1.227

O=C1NC[C@@H]1C(F)F, C4H5F2NO

Vibrational wavenumbers, cm⁻¹: 74, 111, 133, 239, 327, 390, 521, 525, 662, 709, 764, 872, 957, 996, 1010, 1096, 1114, 1171, 1172, 1196, 1206, 1310, 1347, 1398, 1411, 1426, 1532, 1862, 3084, 3114, 3128, 3144, 3635
Zero-point energy: 249 kJ/mol
Entropy at 298.15 K (vibrations below 60 cm^-1 counted as 60): 358.4 J/(mol K)
Rotational constants (GHz): 3.600, 1.565, 1.372